Isomers, calculated (gas phase, 298.15 K)

C11H13FS (±0.2 kcal/mol):

isomer,enthalpy above the lowest of these (kcal/mol)
C=C[C@@H](F)C[C@@H](C=C)c1cccs1,0.0
C=C[C@@H](F)C[C@H](C=C)c1cccs1,0.5

C11H16O2 (±0.6 kcal/mol):

isomer,enthalpy above the lowest of these (kcal/mol)
Cc1cc(O)ccc1[C@@H](C)CCO,0.0
C=CC[C@@H]1C=CCC[C@H]1CC(=O)O,6.3
O=C(O)C[C@@H]1CCC=C[C@H]1C1CC1,11.7
COCCc1cccc(CCO)c1,14.1
COc1cccc(OCC(C)C)c1,15.1
C=C/C=C(/C(=O)CC(C)=O)C(C)C,22.1
CC(C)(C)/C=C/[C@@H](O)c1ccco1,27.6
C=C[C@@H](C[C@H](C=C)C1CC1)C(=O)O,34.3
O=C(CCC(=O)C1CC1)C1CCC1,35.2
C=C(C)CC(=O)C(=O)CC1CCC1,35.8
C=CCC(=C)CO/C=C\CC(C)=O,50.5
C#CC[C@@H](O)CC(=O)CC1CCC1,57.5